**Calculated electron affinities of radicals (isolated molecules, 298.15 K, ±2 kJ/mol)**

radical	anion	electron affinity (kJ/mol)
O=C1CCC(S)C[C]1O	O=C1CCC(S)C[C-]1O	148
[CH2]C(=O)Nc1ccc2cc(C(C)C)oc2c1	[CH2-]C(=O)Nc1ccc2cc(C(C)C)oc2c1	186
O=C1[CH]CC(S)CC1O	O=C1[CH-]CC(S)CC1O	220
C#CCC(=O)C=CC[O]	C#CCC(=O)C=CC[O-]	241
CC(=O)[N]c1ccc2cc(C(C)C)oc2c1	CC(=O)[N-]c1ccc2cc(C(C)C)oc2c1	248
[O]C1CC(S)CCC1=O	O=C1CCC(S)CC1[O-]	254
C#C[CH]C(=O)C=CCO	C#C[CH-]C(=O)C=CCO	255
O=C1CCC([S])CC1O	O=C1CCC([S-])CC1O	263
[C]#CCC(=O)C=CCO	[C-]#CCC(=O)C=CCO	328
CC(C)(C)CC=Cc1cccc(C([O])=O)c1	CC(C)(C)CC=Cc1cccc(C(=O)[O-])c1	351